Reaction thermochemistry (computed, isolated molecules, 298.15 K, ±1.8 to 4 kJ/mol)

| reaction | type | heat of reaction (kJ/mol) | ΔG (kJ/mol) |
| --- | --- | --- | --- |
| FC1CN(c2ccccc2)CCO1 + nitric acid, O[N+](=O)[O-] -> O=[N+]([O-])c1cccc(N2CCOC(F)C2)c1 + water, O | nitration of the aromatic ring with nitric acid | -129.8 | -123.3 |
| FC1CN(c2ccccc2)CCO1 + chlorine, ClCl -> FC1CN(c2ccccc2)C(Cl)CO1 + hydrogen chloride, Cl | chlorination of a saturated carbon | -140.1 | -137.1 |
| CC=CC[SiH3] + 1,3-butadiene, C=CC=C -> CC1CC=CCC1C[SiH3] | Diels-Alder reaction with 1,3-butadiene | -156.7 | -92.6 |
| CC=CC[SiH3] + hydrogen chloride, Cl -> CC(Cl)CC[SiH3] | addition of hydrogen chloride to the C=C bond | -62.4 | -16.8 |